Bonds broken and formed (calculated, isolated molecules, 298.15 K, bond dissociation enthalpies in kJ/mol, machine-learned potential, ±3 kJ/mol)

Nc1cccnc1OP(=O)(O)O + S → Nc1cccnc1S + O=P(O)(O)O: ΔH 10.8 kJ/mol
  broken: C-O in Nc1cccnc1OP(=O)(O)O 464.6, S-H in S 380.5
  formed: C-S in Nc1cccnc1S 354.5, O-H in O=P(O)(O)O 479.8

O=C(O)Cc1cccnc1-c1ccccc1 + CCl → C + O=C(O)Cc1cccnc1-c1cccc(Cl)c1: ΔH -22.3 kJ/mol
  broken: H-C in O=C(O)Cc1cccnc1-c1ccccc1 471.1, C-Cl in CCl 349.7
  formed: H-C in C 438.0, C-Cl in O=C(O)Cc1cccnc1-c1cccc(Cl)c1 405.1